Computed effects of one substituent (gas phase, 298.15 K, machine-learned potential, ±2 kJ/mol)

Bond dissociation enthalpy

substituent: molecule | product | bond dissociation enthalpy (kJ/mol)
4-methylphenyl: Cc1ccc(CBN(C)C)cc1 | [CH2]c1ccc(C)cc1 + [BH]N(C)C | 372.6
nitro: CN(C)BC[N+](=O)[O-] | [BH]N(C)C + [CH2][N+](=O)[O-] | 435.7
dihydroxyboryl: CN(C)BCB(O)O | [BH]N(C)C + [CH2]B(O)O | 422.8
benzyl: CN(C)BCCc1ccccc1 | [BH]N(C)C + [CH2]Cc1ccccc1 | 427.3
acetoxy: CC(=O)OCBN(C)C | [CH2]OC(C)=O + [BH]N(C)C | 417.8
trifluoromethoxy: CN(C)BCOC(F)(F)F | [BH]N(C)C + [CH2]OC(F)(F)F | 424.5
H: CBN(C)C | [CH3] + [BH]N(C)C | 431.6

substituent: molecule | product | bond dissociation enthalpy (kJ/mol)
methyl: CC(=O)CCC(C)C(=O)O | C[CH]CCC(C)=O + O=[C]O | 386.4
H: CC(=O)CCCC(=O)O | [CH2]CCC(C)=O + O=[C]O | 393.6
phenyl: CC(=O)CCC(C(=O)O)c1ccccc1 | CC(=O)CC[CH]c1ccccc1 + O=[C]O | 339.7
4-cyanophenyl: CC(=O)CCC(C(=O)O)c1ccc(C#N)cc1 | CC(=O)CC[CH]c1ccc(C#N)cc1 + O=[C]O | 333.7
dimethylamino: CC(=O)CCC(C(=O)O)N(C)C | CC(=O)CC[CH]N(C)C + O=[C]O | 348.9
isopropyl: CC(=O)CCC(C(=O)O)C(C)C | CC(=O)CC[CH]C(C)C + O=[C]O | 385.5
aminomethyl: CC(=O)CCC(CN)C(=O)O | CC(=O)CC[CH]CN + O=[C]O | 395.8

Deprotonation enthalpy

substituent: molecule | product | deprotonation enthalpy (kJ/mol)
phenoxy: CC(=O)C(=O)COc1ccccc1 | CC(=O)C(=O)[CH-]Oc1ccccc1 | 1438.2
hydroxy: CC(=O)C(=O)CO | CC(=O)C(=O)[CH-]O | 1440.9
4-aminophenyl: CC(=O)C(=O)Cc1ccc(N)cc1 | CC(=O)C(=O)[CH-]c1ccc(N)cc1 | 1431.1
2-hydroxyethyl: CC(=O)C(=O)CCCO | CC(=O)C(=O)[CH-]CCO | 1429.1
carbamoyl: CC(=O)C(=O)CC(N)=O | CC(=O)C(=O)[CH-]C(N)=O | 1380.1
methylsulfinyl: CC(=O)C(=O)CS(C)=O | CC(=O)C(=O)[CH-]S(C)=O | 1408.8
ethyl: CCCC(=O)C(C)=O | CC[CH-]C(=O)C(C)=O | 1479.5
acetamido: CC(=O)NCC(=O)C(C)=O | CC(=O)N[CH-]C(=O)C(C)=O | 1418.6
4-nitrophenyl: CC(=O)C(=O)Cc1ccc([N+](=O)[O-])cc1 | CC(=O)C(=O)[CH-]c1ccc([N+](=O)[O-])cc1 | 1356.1
4-pyridyl: CC(=O)C(=O)Cc1ccncc1 | CC(=O)C(=O)[CH-]c1ccncc1 | 1386.6
carboxy: CC(=O)C(=O)CC(=O)O | CC(=O)C(=O)[CH-]C(=O)O | 1347.5
isopropyl: CC(=O)C(=O)CC(C)C | CC(=O)C(=O)[CH-]C(C)C | 1475.4
propargyl: C#CCCC(=O)C(C)=O | C#CC[CH-]C(=O)C(C)=O | 1461.7
methoxycarbonyl: COC(=O)CC(=O)C(C)=O | COC(=O)[CH-]C(=O)C(C)=O | 1411.0
allyl: C=CCCC(=O)C(C)=O | C=CC[CH-]C(=O)C(C)=O | 1467.5
amino: CC(=O)C(=O)CN | CC(=O)C(=O)[CH-]N | 1462.1
silyl: CC(=O)C(=O)C[SiH3] | CC(=O)C(=O)[CH-][SiH3] | 1437.7
2-furyl: CC(=O)C(=O)Cc1ccco1 | CC(=O)C(=O)[CH-]c1ccco1 | 1409.4
nitro: CC(=O)C(=O)C[N+](=O)[O-] | CC(=O)C(=O)[CH-][N+](=O)[O-] | 1356.5
4-fluorophenyl: CC(=O)C(=O)Cc1ccc(F)cc1 | CC(=O)C(=O)[CH-]c1ccc(F)cc1 | 1408.0